## Conformers (calculated, isolated molecules, atoms numbered as in the SMILES, hydrogens last, ±0.1 kcal/mol)

### NC[C@@H](O)[C@H](O)[C@H]1CO1

| conformer | shape | relative energy (kcal/mol) |
| --- | --- | --- |
| 1 | H10-N1-C2-C3 156°; N1-C2-C3-O4 -57°; C2-C3-O4-H15 40°; C2-C3-C5-O6 -179°; C3-C5-O6-H17 41°; hydrogen bond O4-H···N1 2.23 Å; hydrogen bond O6-H···O4 2.21 Å | 0.00 |
| 2 | H10-N1-C2-C3 -168°; N1-C2-C3-O4 -62°; C2-C3-O4-H15 97°; C2-C3-C5-O6 -75°; C3-C5-O6-H17 54°; hydrogen bond O4-H···O6 2.13 Å; hydrogen bond O6-H···N1 1.99 Å | 0.36 |
| 3 | H10-N1-C2-C3 78°; N1-C2-C3-O4 56°; C2-C3-O4-H15 -39°; C2-C3-C5-O6 63°; C3-C5-O6-H17 -171°; hydrogen bond O4-H···N1 2.18 Å; hydrogen bond O6-H···O9 2.24 Å | 1.43 |
| 4 | H10-N1-C2-C3 166°; N1-C2-C3-O4 176°; C2-C3-O4-H15 82°; C2-C3-C5-O6 70°; C3-C5-O6-H17 -46°; hydrogen bond O4-H···O9 2.01 Å; hydrogen bond O6-H···N1 1.97 Å | 1.83 |
| 5 | H10-N1-C2-C3 -52°; N1-C2-C3-O4 56°; C2-C3-O4-H15 78°; C2-C3-C5-O6 -71°; C3-C5-O6-H17 -161°; hydrogen bond O4-H···O6 2.19 Å; hydrogen bond O6-H···O9 2.16 Å | 2.16 |

### NC[C@@H](O)[C@@H](O)CC1CCC1

| conformer | shape | relative energy (kcal/mol) |
| --- | --- | --- |
| 1 | H12-N1-C2-C3 72°; N1-C2-C3-O4 -64°; C2-C3-O4-H17 101°; C2-C3-C5-O6 -74°; C3-C5-O6-H19 56°; hydrogen bond O4-H···O6 2.10 Å; hydrogen bond O6-H···N1 2.02 Å | 0.00 |
| 2 | H12-N1-C2-C3 81°; N1-C2-C3-O4 48°; C2-C3-O4-H17 -33°; C2-C3-C5-O6 -64°; C3-C5-O6-H19 -46°; hydrogen bond O4-H···N1 2.07 Å; hydrogen bond O6-H···O4 2.18 Å | 1.56 |
| 3 | H12-N1-C2-C3 -76°; N1-C2-C3-O4 -43°; C2-C3-O4-H17 30°; C2-C3-C5-O6 -48°; C3-C5-O6-H19 -173°; hydrogen bond N1-H···O6 2.21 Å; hydrogen bond O4-H···N1 2.03 Å | 2.65 |
| 4 | H12-N1-C2-C3 -160°; N1-C2-C3-O4 48°; C2-C3-O4-H17 -33°; C2-C3-C5-O6 -52°; C3-C5-O6-H19 -52°; hydrogen bond O4-H···N1 2.04 Å | 3.24 |
| 5 | H12-N1-C2-C3 -55°; N1-C2-C3-O4 59°; C2-C3-O4-H17 82°; C2-C3-C5-O6 -67°; C3-C5-O6-H19 -166°; hydrogen bond O4-H···O6 2.16 Å | 3.56 |

### NC[C@@H](O)[C@@H](O)CCCl

| conformer | shape | relative energy (kcal/mol) |
| --- | --- | --- |
| 1 | H10-N1-C2-C3 -172°; N1-C2-C3-O4 -63°; C2-C3-O4-H15 102°; C2-C3-C5-O6 -72°; C3-C5-O6-H17 54°; hydrogen bond O4-H···O6 2.14 Å; hydrogen bond O6-H···N1 2.00 Å | 0.00 |
| 2 | H10-N1-C2-C3 -161°; N1-C2-C3-O4 49°; C2-C3-O4-H15 -33°; C2-C3-C5-O6 -63°; C3-C5-O6-H17 -50°; hydrogen bond O4-H···N1 2.08 Å; hydrogen bond O6-H···O4 2.23 Å | 0.17 |
| 3 | H10-N1-C2-C3 165°; N1-C2-C3-O4 -45°; C2-C3-O4-H15 22°; C2-C3-C5-O6 -64°; C3-C5-O6-H17 -57°; hydrogen bond O4-H···N1 2.04 Å | 1.13 |
| 4 | H10-N1-C2-C3 -162°; N1-C2-C3-O4 53°; C2-C3-O4-H15 -36°; C2-C3-C5-O6 62°; C3-C5-O6-H17 78°; hydrogen bond O4-H···N1 2.13 Å | 1.49 |
| 5 | H10-N1-C2-C3 -160°; N1-C2-C3-O4 48°; C2-C3-O4-H15 -33°; C2-C3-C5-O6 -65°; C3-C5-O6-H17 -47°; hydrogen bond O4-H···N1 2.08 Å; hydrogen bond O6-H···O4 2.18 Å | 1.95 |

### NC[C@@H](O)[C@H](O)CCCl

| conformer | shape | relative energy (kcal/mol) |
| --- | --- | --- |
| 1 | H10-N1-C2-C3 -161°; N1-C2-C3-O4 50°; C2-C3-O4-H15 -33°; C2-C3-C5-O6 -65°; C3-C5-O6-H17 -44°; hydrogen bond O4-H···N1 2.10 Å; hydrogen bond O6-H···O4 2.19 Å | 0.00 |
| 2 | H10-N1-C2-C3 -161°; N1-C2-C3-O4 51°; C2-C3-O4-H15 -34°; C2-C3-C5-O6 -59°; C3-C5-O6-H17 -51°; hydrogen bond O4-H···N1 2.12 Å | 0.95 |
| 3 | H10-N1-C2-C3 -57°; N1-C2-C3-O4 60°; C2-C3-O4-H15 173°; C2-C3-C5-O6 -177°; C3-C5-O6-H17 153°; hydrogen bond O4-H···O6 2.22 Å | 3.18 |
| 4 | H10-N1-C2-C3 -163°; N1-C2-C3-O4 57°; C2-C3-O4-H15 -40°; C2-C3-C5-O6 59°; C3-C5-O6-H17 149°; hydrogen bond O4-H···N1 2.19 Å | 3.68 |
| 5 | H10-N1-C2-C3 -179°; N1-C2-C3-O4 -58°; C2-C3-O4-H15 -76°; C2-C3-C5-O6 -61°; C3-C5-O6-H17 38°; hydrogen bond O6-H···N1 1.92 Å | 3.83 |

### NC[C@@H](O)[C@@H](O)CCO

| conformer | shape | relative energy (kcal/mol) |
| --- | --- | --- |
| 1 | H10-N1-C2-C3 155°; N1-C2-C3-O4 -52°; C2-C3-O4-H15 35°; C2-C3-C5-O6 60°; C3-C5-O6-H17 80°; hydrogen bond O4-H···N1 2.13 Å; hydrogen bond O6-H···O9 2.00 Å | 0.00 |
| 2 | H10-N1-C2-C3 80°; N1-C2-C3-O4 49°; C2-C3-O4-H15 -33°; C2-C3-C5-O6 -64°; C3-C5-O6-H17 -47°; hydrogen bond O4-H···N1 2.09 Å; hydrogen bond O6-H···O4 2.21 Å | 0.12 |
| 3 | H10-N1-C2-C3 155°; N1-C2-C3-O4 -53°; C2-C3-O4-H15 36°; C2-C3-C5-O6 53°; C3-C5-O6-H17 70°; hydrogen bond O4-H···N1 2.15 Å; hydrogen bond O9-H···O6 2.07 Å | 0.56 |
| 4 | H10-N1-C2-C3 176°; N1-C2-C3-O4 179°; C2-C3-O4-H15 60°; C2-C3-C5-O6 -175°; C3-C5-O6-H17 30°; hydrogen bond O4-H···O9 1.84 Å; hydrogen bond O6-H···O4 2.11 Å | 0.93 |
| 5 | H10-N1-C2-C3 153°; N1-C2-C3-O4 -51°; C2-C3-O4-H15 37°; C2-C3-C5-O6 65°; C3-C5-O6-H17 175°; hydrogen bond O4-H···N1 2.12 Å; hydrogen bond O9-H···O4 1.92 Å | 1.53 |

### NC[C@@H](O)[C@H](O)CCO

| conformer | shape | relative energy (kcal/mol) |
| --- | --- | --- |
| 1 | H10-N1-C2-C3 -158°; N1-C2-C3-O4 47°; C2-C3-O4-H15 -30°; C2-C3-C5-O6 -59°; C3-C5-O6-H17 -89°; hydrogen bond O4-H···N1 2.03 Å; hydrogen bond O6-H···O9 2.01 Å; hydrogen bond O9-H···O4 1.91 Å | 0.00 |
| 2 | H10-N1-C2-C3 61°; N1-C2-C3-O4 -56°; C2-C3-O4-H15 -162°; C2-C3-C5-O6 -50°; C3-C5-O6-H17 19°; hydrogen bond O4-H···O9 2.00 Å; hydrogen bond O6-H···N1 1.86 Å | 1.37 |
| 3 | H10-N1-C2-C3 -165°; N1-C2-C3-O4 56°; C2-C3-O4-H15 -39°; C2-C3-C5-O6 67°; C3-C5-O6-H17 -170°; hydrogen bond O4-H···N1 2.19 Å; hydrogen bond O6-H···O9 1.98 Å | 1.74 |
| 4 | H10-N1-C2-C3 -54°; N1-C2-C3-O4 59°; C2-C3-O4-H15 -166°; C2-C3-C5-O6 -74°; C3-C5-O6-H17 -28°; hydrogen bond O4-H···O9 1.84 Å; hydrogen bond O6-H···O4 2.08 Å | 1.97 |
| 5 | H10-N1-C2-C3 -52°; N1-C2-C3-O4 57°; C2-C3-O4-H15 80°; C2-C3-C5-O6 -67°; C3-C5-O6-H17 -159°; hydrogen bond O4-H···O6 2.17 Å; hydrogen bond O6-H···O9 1.91 Å | 2.19 |